Conformers of C=CC/N=C(\Cc1cccs1)OC (computed, gas phase, atoms numbered as in the SMILES, hydrogens last, machine-learned potential, ±0.1 kcal/mol):

conformer: shape | relative energy (kcal/mol)
1: C1-C2-C3-N4 121°; C2-C3-N4-C5 -116°; N4-C5-C6-C7 72°; C5-C6-C7-C8 35°; N4-C5-O12-C13 0° | 0.00
2: C1-C2-C3-N4 6°; C2-C3-N4-C5 -90°; N4-C5-C6-C7 -89°; C5-C6-C7-C8 -52°; N4-C5-O12-C13 2° | 0.10
3: C1-C2-C3-N4 129°; C2-C3-N4-C5 -89°; N4-C5-C6-C7 -85°; C5-C6-C7-C8 127°; N4-C5-O12-C13 3° | 0.14
4: C1-C2-C3-N4 130°; C2-C3-N4-C5 -88°; N4-C5-C6-C7 -86°; C5-C6-C7-C8 -46°; N4-C5-O12-C13 1° | 0.37
5: C1-C2-C3-N4 0°; C2-C3-N4-C5 -173°; N4-C5-C6-C7 -80°; C5-C6-C7-C8 -50°; N4-C5-O12-C13 1° | 0.80